# Bond dissociation enthalpy by substituent, computed (isolated molecules, 298.15 K, machine-learned potential, ±1.8 kJ/mol)

| substituent | molecule | product | bond dissociation enthalpy (kJ/mol) |
| --- | --- | --- | --- |
| formyl | CCNCC=O | CCN[CH]C=O + [H] | 306.5 |
| acetyl | CCNCC(C)=O | CCN[CH]C(C)=O + [H] | 315.0 |
| vinyl | C=CCNCC | C=C[CH]NCC + [H] | 323.9 |
| carboxy | CCNCC(=O)O | CCN[CH]C(=O)O + [H] | 329.9 |
| methoxycarbonyl | CCNCC(=O)OC | CCN[CH]C(=O)OC + [H] | 333.3 |
| phenyl | CCNCc1ccccc1 | CCN[CH]c1ccccc1 + [H] | 336.4 |
| ethynyl | C#CCNCC | C#C[CH]NCC + [H] | 340.2 |
| cyano | CCNCC#N | CCN[CH]C#N + [H] | 347.0 |
| nitro | CCNC[N+](=O)[O-] | CCN[CH][N+](=O)[O-] + [H] | 350.9 |
| carbamoyl | CCNCC(N)=O | CCN[CH]C(N)=O + [H] | 360.4 |
| methylsulfonyl | CCNCS(C)(=O)=O | CCN[CH]S(C)(=O)=O + [H] | 368.6 |
| methylthio | CCNCSC | CCN[CH]SC + [H] | 373.8 |
| mercapto | CCNCS | CCN[CH]S + [H] | 376.2 |
| aminomethyl | CCNCCN | CCN[CH]CN + [H] | 379.2 |
| benzyl | CCNCCc1ccccc1 | CCN[CH]Cc1ccccc1 + [H] | 380.4 |
| trifluoromethyl | CCNCC(F)(F)F | CCN[CH]C(F)(F)F + [H] | 380.8 |
| cyclopropyl | CCNCC1CC1 | CCN[CH]C1CC1 + [H] | 381.3 |
| amino | CCNCN | CCN[CH]N + [H] | 382.7 |
| methyl | CCNCC | C[CH]NCC + [H] | 383.4 |
| dimethylamino | CCNCN(C)C | CCN[CH]N(C)C + [H] | 383.5 |
| hydroxymethyl | CCNCCO | CCN[CH]CO + [H] | 383.7 |
| isopropyl | CCNCC(C)C | CCN[CH]C(C)C + [H] | 384.9 |
| tert-butyl | CCNCC(C)(C)C | CCN[CH]C(C)(C)C + [H] | 386.2 |
| H | CCNC | [CH2]NCC + [H] | 386.5 |
| acetamido | CCNCNC(C)=O | CCN[CH]NC(C)=O + [H] | 387.1 |
| ethyl | CCCNCC | CC[CH]NCC + [H] | 388.3 |
| methoxy | CCNCOC | CCN[CH]OC + [H] | 394.1 |
| hydroxy | CCNCO | CCN[CH]O + [H] | 394.5 |
| chloro | CCNCCl | CCN[CH]Cl + [H] | 403.9 |
| bromo | CCNCBr | CCN[CH]Br + [H] | 408.5 |
| acetoxy | CCNCOC(C)=O | CCN[CH]OC(C)=O + [H] | 409.5 |
| fluoro | CCNCF | CCN[CH]F + [H] | 414.6 |